## Bonds broken and formed, calculated (gas phase, 298.15 K, bond dissociation enthalpies in kJ/mol, ±2 kJ/mol)

N#CCCCCCN + N → N#CCCN + CCCN: ΔH 38 kJ/mol
  broken: C-C in N#CCCCCCN 379, N-H in N 449
  formed: C-N in N#CCCN 366, C-H in CCCN 424

N#CCCCCS + Cl → N#CCCl + CCCS: ΔH 59 kJ/mol
  broken: C-C in N#CCCCCS 349, Cl-H in Cl 431
  formed: C-Cl in N#CCCl 297, C-H in CCCS 424

N#CCCCC[N+](=O)[O-] + OO → N#CCO + O=[N+]([O-])CCCO: ΔH -185 kJ/mol
  broken: C-C in N#CCCCC[N+](=O)[O-] 351, O-O in OO 210
  formed: C-O in N#CCO 348, C-O in O=[N+]([O-])CCCO 398

N#CCCCF + BrBr → Br + N#CCCC(F)Br: ΔH -47 kJ/mol
  broken: H-C in N#CCCCF 420, Br-Br in BrBr 192
  formed: H-Br in Br 365, C-Br in N#CCCC(F)Br 294